Bond dissociation enthalpies of CCn1cc(N)nn1 (calculated, isolated molecules, 298.15 K, ±1.9 kJ/mol):

| bond | radicals formed | bond dissociation enthalpy (kJ/mol) |
| --- | --- | --- |
| C-C | methyl radical ([CH3]) + [CH2]n1cc(N)nn1 | 353.8 |
| C-N | ethyl radical ([CH2]C) + NC1=C[N]N=N1 | 328.4 |
| C-N | CCn1c[c]nn1 + amino radical ([NH2]) | 458.9 |
| C-H | [CH2]Cn1cc(N)nn1 + hydrogen atom ([H]) | 428.6 |
| C-H | C[CH]n1cc(N)nn1 + hydrogen atom ([H]) | 387.9 |
| C-H | CCn1[c]c(N)nn1 + hydrogen atom ([H]) | 479.2 |
| N-H | CCn1cc([NH])nn1 + hydrogen atom ([H]) | 373.3 |